Relaxed molecules, calculated positions (Å). Atoms in the order of the SMILES, hydrogens last

atom,x (Å),y (Å),z (Å)
C1,0.266,5.485,-0.227
C2,0.324,4.384,-0.713
C3,0.401,3.049,-1.286
S4,1.174,1.927,-0.086
C5,1.104,0.453,-1.058
O6,0.678,0.425,-2.187
C7,1.579,-0.782,-0.314
C8,0.394,-1.511,0.267
C9,-0.493,-2.190,-0.570
C10,-1.604,-2.838,-0.049
C11,-1.831,-2.801,1.321
Cl12,-3.214,-3.609,1.977
C13,-0.966,-2.129,2.172
C14,0.143,-1.484,1.636
H15,0.210,6.457,0.195
H16,0.997,3.041,-2.194
H17,-0.588,2.663,-1.523
H18,2.273,-0.498,0.476
H19,2.101,-1.407,-1.038
H20,-0.315,-2.204,-1.636
H21,-2.291,-3.365,-0.695
H22,-1.159,-2.111,3.234
H23,0.817,-0.954,2.295

SMILES: C#CCSC(=O)Cc1ccc(Cl)cc1

---

atom,x (Å),y (Å),z (Å)
C1,2.345,2.707,1.342
O2,1.197,2.927,0.510
C3,0.092,2.296,0.917
O4,0.027,1.608,1.907
C5,-1.043,2.539,-0.010
N6,-2.347,2.013,0.383
C7,-1.640,1.347,-0.701
C8,-1.047,-0.014,-0.603
C9,-0.360,-0.502,-1.718
C10,0.225,-1.759,-1.700
C11,0.120,-2.546,-0.557
C12,0.712,-3.924,-0.545
F13,-0.156,-4.840,-1.001
F14,1.067,-4.305,0.686
F15,1.801,-4.006,-1.319
C16,-0.572,-2.081,0.552
C17,-1.153,-0.818,0.528
H18,2.155,3.072,2.347
H19,3.150,3.264,0.876
H20,2.579,1.648,1.382
H21,-1.035,3.487,-0.525
H22,-2.206,1.500,1.250
H23,-2.065,1.562,-1.673
H24,-0.280,0.112,-2.604
H25,0.763,-2.123,-2.562
H26,-0.652,-2.695,1.436
H27,-1.678,-0.468,1.403

SMILES: COC(=O)[C@@H]1N[C@@H]1c1ccc(C(F)(F)F)cc1